Calculated positions (Å), relaxed molecules. Atoms in the order of the SMILES, hydrogens last

**CC(=O)C[C@@H]1NC(=O)[C@H]1C#N**

Bonds of each atom but hydrogen, with their lengths:
C1: C2 1.504, H12 1.084, H13 1.090, H14 1.091
C2: C1 1.504, O3 1.211, C4 1.516
O3: C2 1.211
C4: C2 1.516, C5 1.509, H15 1.093, H16 1.094
C5: C4 1.509, N6 1.461, C9 1.555, H17 1.089
N6: C5 1.461, C7 1.363, H18 1.006
C7: N6 1.363, O8 1.196, C9 1.563
O8: C7 1.196
C9: C5 1.555, C7 1.563, C10 1.449, H19 1.088
C10: C9 1.449, N11 1.157
N11: C10 1.157

Double bonds: C2=O3, C7=O8
Triple bond: C10#N11

Positions:
C1 1.256 -1.598 2.429
C2 0.200 -1.004 1.538
O3 -0.981 -1.217 1.702
C4 0.679 -0.114 0.408
C5 -0.473 0.557 -0.299
N6 -1.373 -0.352 -1.005
C7 -1.243 0.222 -2.234
O8 -1.743 0.036 -3.304
C9 -0.164 1.206 -1.678
C10 -0.454 2.620 -1.806
N11 -0.694 3.750 -1.876
H12 0.805 -2.309 3.112
H13 2.029 -2.081 1.832
H14 1.738 -0.800 2.996
H15 1.377 0.629 0.803
H16 1.244 -0.736 -0.293
H17 -1.003 1.234 0.370
H18 -2.029 -1.021 -0.639
H19 0.830 0.982 -2.060

**S[C@@H]1CS1**

Bonds of each atom but hydrogen, with their lengths:
S1: C2 1.779, H5 1.337
C2: S1 1.779, C3 1.482, S4 1.811, H6 1.080
C3: C2 1.482, S4 1.809, H7 1.080, H8 1.081
S4: C2 1.811, C3 1.809

Positions:
S1 -0.679 1.462 -0.836
C2 0.363 0.260 -0.039
C3 -0.178 -1.117 0.048
S4 0.006 -0.293 1.648
H5 -0.228 2.528 -0.166
H6 1.418 0.359 -0.248
H7 0.497 -1.939 -0.138
H8 -1.201 -1.261 -0.270

**Clc1ccc([C@@H]2O[C@@H]2C2CCC2)cc1**

Bonds of each atom but hydrogen, with their lengths:
Cl1: C2 1.731
C2: Cl1 1.731, C3 1.388, C14 1.389
C3: C2 1.388, C4 1.390, H15 1.080
C4: C3 1.390, C5 1.392, H16 1.081
C5: C4 1.392, C6 1.487, C13 1.394
C6: C5 1.487, O7 1.426, C8 1.473, H17 1.085
O7: C6 1.426, C8 1.435
C8: C6 1.473, O7 1.435, C9 1.489, H18 1.088
C9: C8 1.489, C10 1.546, C12 1.547, H19 1.090
C10: C9 1.546, C11 1.545, H20 1.091, H21 1.088
C11: C10 1.545, C12 1.544, H22 1.090, H23 1.087
C12: C9 1.547, C11 1.544, H24 1.088, H25 1.091
C13: C5 1.394, C14 1.388, H26 1.083
C14: C2 1.389, C13 1.388, H27 1.081

Aromatic bonds: C2:C3, C2:C14, C3:C4, C4:C5, C5:C13, C13:C14

Positions:
Cl1 2.756 -4.374 0.831
C2 1.938 -3.073 0.034
C3 2.548 -1.829 -0.047
C4 1.883 -0.786 -0.681
C5 0.620 -0.983 -1.232
C6 -0.115 0.125 -1.897
O7 0.512 1.406 -1.918
C8 -0.689 1.255 -1.147
C9 -0.586 1.378 0.333
C10 -0.707 2.778 0.978
C11 -1.506 2.122 2.126
C12 -1.812 0.947 1.172
C13 0.032 -2.245 -1.154
C14 0.683 -3.293 -0.518
H15 3.529 -1.683 0.381
H16 2.342 0.189 -0.760
H17 -0.598 -0.143 -2.831
H18 -1.548 1.751 -1.593
H19 0.311 0.873 0.691
H20 -1.345 3.425 0.375
H21 0.212 3.307 1.220
H22 -0.844 1.806 2.932
H23 -2.344 2.671 2.547
H24 -1.821 -0.064 1.573
H25 -2.736 1.123 0.619
H26 -0.946 -2.412 -1.589
H27 0.230 -4.272 -0.449